## Computed molecules in contact (isolated molecules, best geometry found, against the relaxed molecules far apart, from a machine-learned potential, ±0.4 kJ/mol)

{"pair": "O=C(F)[C@@H]1CO1 with C#C (acetylene)", "energy_gained_on_contact_kj_per_mol": 14.1, "closest_contact": "O···H 2.43 Å"}
{"pair": "C[C@@H](F)CF with c1ccccc1 (benzene)", "energy_gained_on_contact_kj_per_mol": 16.6, "closest_contact": "H···C 2.77 Å"}
{"pair": "O=C=C(Cl)CBr with CC (ethane)", "energy_gained_on_contact_kj_per_mol": 9.2, "closest_contact": "H···H 2.69 Å"}
{"pair": "[F-] (fluoride) with N#N (nitrogen)", "energy_gained_on_contact_kj_per_mol": 17.8, "closest_contact": "F···N 2.82 Å"}
{"pair": "N#CCSCBr with CNC(C)=O (N-methylacetamide)", "energy_gained_on_contact_kj_per_mol": 34.1, "closest_contact": "H···O 2.08 Å"}
{"pair": "FCCN=C=S with C (methane)", "energy_gained_on_contact_kj_per_mol": 7.4, "closest_contact": "H···H 2.65 Å"}
{"pair": "S[C@@H]1CS1 with Cc1ccccc1 (toluene)", "energy_gained_on_contact_kj_per_mol": 21.7, "closest_contact": "H···C 2.70 Å"}
{"pair": "O=CCCCS with c1cnc[nH]1", "energy_gained_on_contact_kj_per_mol": 23.5, "closest_contact": "O···H 2.50 Å"}
{"pair": "[NH4+] (ammonium) with C[N+](=O)[O-] (nitromethane)", "energy_gained_on_contact_kj_per_mol": 98.9, "closest_contact": "H···O 1.73 Å"}
{"pair": "c1ccc2[nH]ccc2c1 (indole) with FF (fluorine)", "energy_gained_on_contact_kj_per_mol": 7.4, "closest_contact": "C···F 2.85 Å"}
{"pair": "CC(=O)[C@@H](O)F with Cc1ccccc1 (toluene)", "energy_gained_on_contact_kj_per_mol": 22.9, "closest_contact": "H···C 2.84 Å"}
{"pair": "CN(C)C (trimethylamine) with OCCO (ethylene glycol)", "energy_gained_on_contact_kj_per_mol": 39.1, "closest_contact": "N···H 1.83 Å"}

13
O=C(F)[C@@H]1CO1 and C#C, energy gained on contact 14.1 kJ/mol
O -0.650 0.478 3.105
C -1.167 0.383 2.046
F -2.491 0.534 1.896
C -0.482 0.130 0.751
C -0.952 0.800 -0.467
O -1.223 -0.578 -0.235
H 0.560 -0.141 0.848
H -0.222 1.000 -1.240
H -1.817 1.445 -0.412
C 1.558 -1.248 -1.551
C 2.667 -0.781 -1.603
H 0.570 -1.636 -1.481
H 3.650 -0.383 -1.658

23
C[C@@H](F)CF and c1ccccc1, energy gained on contact 16.6 kJ/mol
C -1.857 1.024 -1.268
C -0.371 1.257 -1.170
F 0.110 1.603 -2.432
C 0.011 2.341 -0.200
F -0.723 3.493 -0.427
H -2.358 1.930 -1.598
H -2.058 0.223 -1.976
H -2.251 0.736 -0.294
H 0.151 0.346 -0.870
H -0.186 2.008 0.819
H 1.066 2.589 -0.312
C -0.319 -1.140 1.696
C 0.950 -0.594 1.870
C 1.973 -0.916 0.984
C 1.729 -1.784 -0.075
C 0.461 -2.331 -0.249
C -0.563 -2.008 0.637
H -1.113 -0.893 2.386
H 1.141 0.077 2.696
H 2.958 -0.492 1.118
H 2.523 -2.032 -0.765
H 0.272 -3.005 -1.072
H -1.547 -2.434 0.502

16
O=C=C(Cl)CBr and CC, energy gained on contact 9.2 kJ/mol
O -1.334 -0.954 -2.302
C -0.760 -1.293 -1.353
C -0.116 -1.659 -0.260
Cl 1.608 -1.726 -0.339
C -0.815 -2.047 0.978
Br -0.730 -3.979 1.317
H -1.870 -1.798 0.932
H -0.359 -1.588 1.850
C 0.491 1.905 -0.861
C 0.602 1.856 0.656
H -0.543 1.798 -1.188
H 0.862 2.851 -1.252
H 1.072 1.108 -1.323
H 1.636 1.960 0.979
H 0.230 0.910 1.048
H 0.027 2.657 1.119